Reaction energies (calculated, gas phase, 298.15 K, ±0.02 eV)

| reaction | heat of reaction (eV) |
| --- | --- |
| CC(=O)C1C=CCC1 + O (water) → CC(=O)C1CCC(O)C1 | -0.492 |
| CC(=O)C1C=CCC1 + ClCl (chlorine) → O=C(CCl)C1C=CCC1 + Cl (hydrogen chloride) | -1.100 |
| CC(=O)C1C=CCC1 + [H][H] (hydrogen) → CC(=O)C1CCCC1 (acetylcyclopentane) | -1.172 |
| CC(=O)C1C=CCC1 + CO (methanol) → COC(C)(O)C1C=CCC1 | -0.429 |
| CC(=O)C1C=CCC1 + [H][H] (hydrogen) → CC(O)C1C=CCC1 | -0.626 |
| CC(=O)C1C=CCC1 + O (water) → CC(O)(O)C1C=CCC1 | -0.290 |
| CC(=O)C1C=CCC1 + BrBr (bromine) → CC(=O)C1CCC(Br)C1Br | -1.249 |
| CC(=O)C1C=CCC1 + C (methane) → CC1C=CCC1 + CC=O (acetaldehyde) | 0.403 |